**Bonds broken and formed, computed (isolated molecules, 298.15 K, bond dissociation enthalpies in kcal/mol, machine-learned potential, ±0.5 kcal/mol)**

C=CCN=CCS + hydrogen ([H][H]) -> propene (C=CC) + N=CCS
Broken: C-N in C=CCN=CCS 61.2, H-H in hydrogen ([H][H]) 104.1
Formed: C-H in propene (C=CC) 87.4, N-H in N=CCS 90.8
ΔH = 165.3 - 178.2 = -12.9 kcal/mol

NC(=O)C1CCN(C(F)(F)F)C1 + hydrogen chloride (Cl) -> NCl + O=CC1CCN(C(F)(F)F)C1
Broken: N-C in NC(=O)C1CCN(C(F)(F)F)C1 100.5, Cl-H in hydrogen chloride (Cl) 103.0
Formed: N-Cl in NCl 61.3, C-H in O=CC1CCN(C(F)(F)F)C1 89.5
ΔH = 203.5 - 150.8 = 52.7 kcal/mol